## Geometry (calculated, isolated molecules, Å, at the energy minimum)

34
C14H15N3OS
O -1.93 -1.99 0.49
N -0.60 -0.21 -4.88
H 2.85 2.22 4.40
C 0.27 -0.85 3.92
H -0.46 0.67 -0.24
H 0.48 -1.65 -2.06
S -1.38 0.73 -2.37
H -1.06 -1.75 2.46
C -0.20 -1.62 -2.91
C 1.22 2.00 0.97
C 1.46 1.10 3.19
N 2.72 3.06 2.54
C -0.22 -0.21 -3.49
H 0.75 0.27 -3.41
H -2.30 -1.99 -3.28
C 0.85 1.02 1.92
C 2.13 2.97 1.32
C -0.36 -0.95 2.66
H 0.15 -2.32 -3.66
C -0.08 -0.04 1.67
H -3.10 -0.67 -1.47
H -1.68 -2.86 -1.87
C 1.16 0.15 4.19
C -1.53 -1.00 -0.10
H -0.59 0.72 -5.26
H -1.54 -0.56 -4.99
H 0.02 -1.59 4.68
C -1.62 -1.93 -2.43
H 0.82 2.02 -0.03
C 2.38 2.15 3.42
H 1.64 0.23 5.16
C -2.02 -0.76 -1.53
H 2.42 3.73 0.60
N -0.67 -0.08 0.40

Structure: N[C@@H]1CC[C@@H](C(=O)Nc2cccc3cnccc23)S1

34
C14H15N3OS
C -1.68 1.67 -1.37
H 2.05 -3.46 -1.76
N 0.82 3.77 2.49
H 2.90 -2.37 1.71
H 1.39 -1.86 -1.44
H -0.18 -4.48 -1.29
C 1.60 -3.08 0.31
C 0.16 4.20 1.45
H 0.09 5.28 1.32
H -1.23 4.99 -0.73
S -0.05 -2.82 1.15
C -1.76 3.07 -1.52
H -0.45 -3.17 -2.45
H 0.45 0.46 2.02
C -1.17 3.91 -0.62
N 2.67 -2.22 0.74
H -2.29 3.47 -2.37
C -1.01 1.12 -0.30
N -0.89 -0.26 -0.10
H -1.94 -3.20 -0.28
C -0.47 3.37 0.49
H -0.42 -0.58 0.73
C 0.89 2.42 2.65
O -1.92 -1.14 -1.94
H 1.88 -4.11 0.54
H -2.15 1.01 -2.09
H 1.44 2.09 3.53
C -1.32 -1.28 -0.89
C -0.99 -2.69 -0.41
C -0.38 1.97 0.66
C -0.11 -3.40 -1.44
H 2.43 -1.25 0.61
C 1.31 -2.92 -1.18
C 0.33 1.51 1.80

Structure: N[C@@H]1CC[C@H](C(=O)Nc2cccc3cnccc23)S1

16
C5H8BrNO
C -1.54 1.75 -0.34
C -0.22 -0.20 0.53
C 0.84 -1.26 0.32
H -1.13 -0.71 0.84
H -0.79 0.11 -1.51
H -1.72 2.40 -1.19
H 0.45 1.21 -0.95
H 1.69 -2.61 1.40
H -1.23 2.38 0.50
C 2.11 -0.71 -0.17
Br 0.24 -2.53 -1.09
O 1.01 -1.94 1.51
H -2.48 1.27 -0.07
N 3.12 -0.26 -0.52
H 0.13 0.39 1.39
C -0.48 0.71 -0.66

Structure: CCC[C@@](O)(Br)C#N

15
C5H7ClO2
C -2.68 -0.64 0.51
H -2.33 -1.46 1.13
H 3.81 -0.60 0.28
H 1.86 -1.23 -1.10
O -0.46 -0.32 -0.20
C 1.87 -0.34 -0.48
Cl 0.41 1.15 -2.18
C 0.64 0.50 -0.53
H -3.51 -0.12 0.98
C 2.92 0.00 0.26
O -1.58 1.51 0.50
H -2.99 -1.05 -0.45
H 2.91 0.90 0.86
H 0.68 1.36 0.13
C -1.56 0.33 0.29

Structure: C=C[C@@H](Cl)OC(C)=O

29
C10H17NS
H 0.41 3.34 -0.80
H -1.07 -1.69 3.09
H -0.40 -2.66 1.79
H 1.37 -1.27 2.77
C 0.64 -0.80 2.11
C -0.14 1.46 0.19
H 2.13 0.01 0.76
H 1.19 1.85 -2.90
C 0.09 2.33 -1.05
C 0.64 0.12 -1.70
H 1.55 -1.59 0.32
C -1.01 -0.95 -0.24
H 0.42 0.18 2.54
C -0.64 -1.64 2.09
C 0.20 -0.01 -0.22
H 1.42 -0.61 -1.95
N -0.53 -0.15 -2.58
H -0.83 2.41 -1.63
S -1.97 -0.31 -1.64
H -0.65 -1.94 -0.54
H -2.54 -1.75 1.05
H -1.16 1.56 0.56
H 0.53 1.77 0.99
H -2.05 -0.11 1.46
C 1.24 -0.62 0.71
H -0.39 -1.03 -3.05
H 2.11 1.65 -1.40
C 1.12 1.55 -1.86
C -1.68 -1.08 1.11

Structure: C1CC[C@@]23CCC[C@@H]2NS[C@@H]3C1

29
C10H17NS
H 0.16 1.30 -2.85
H 0.45 2.08 -1.32
C 2.34 -0.07 -0.48
C 1.89 0.56 -1.81
H 0.93 -1.49 -1.05
H 0.05 1.99 0.66
C 1.19 -0.98 -0.12
C -1.70 0.99 1.57
C -0.18 1.05 1.15
C -2.21 -0.47 1.30
H 1.98 -0.22 -2.58
H 3.27 -0.61 -0.62
H -0.39 -0.97 2.15
C -0.08 -0.19 0.24
N -0.51 -2.54 0.95
H -0.84 -0.66 -1.75
C -0.86 -1.14 1.17
H 0.47 0.95 2.02
C -0.63 0.22 -1.14
H -2.28 1.71 1.01
H -1.55 0.80 -1.06
H 2.57 1.36 -2.10
H -2.81 -0.53 0.39
C 0.45 1.10 -1.82
H -0.78 -2.86 0.02
H -2.81 -0.85 2.13
H 2.50 0.68 0.30
H -1.81 1.24 2.62
S 1.22 -2.44 1.01

Structure: C1CC[C@@]23CCC[C@H]2NS[C@@H]3C1